## Enthalpies of homolysis, calculated (isolated molecules, 298.15 K, machine-learned potential, ±0.02 eV)

### O=Cc1cccc(S(=O)(=O)NCCl)c1

bond  radicals formed                                     enthalpy of homolysis (eV)
C-H   O=Cc1[c]ccc(S(=O)(=O)NCCl)c1 + hydrogen atom, [H]   5.006
C-H   O=Cc1[c]c(S(=O)(=O)NCCl)ccc1 + hydrogen atom, [H]   4.988
C-H   O=Cc1cc[c]c(S(=O)(=O)NCCl)c1 + hydrogen atom, [H]   4.962
C-H   O=Cc1c[c]cc(S(=O)(=O)NCCl)c1 + hydrogen atom, [H]   4.922
N-H   O=Cc1cccc(S(=O)(=O)[N]CCl)c1 + hydrogen atom, [H]   4.571
C-C   formyl radical, [CH]=O + O=S(=O)(NCCl)c1c[c]ccc1    4.281
C-H   O=Cc1cccc(S(=O)(=O)N[CH]Cl)c1 + hydrogen atom, [H]  4.237
C-N   [NH]S(=O)(=O)c1cccc(C=O)c1 + [CH2]Cl                3.974
C-H   O=[C]c1cccc(S(=O)(=O)NCCl)c1 + hydrogen atom, [H]   3.970
C-S   O=Cc1c[c]ccc1 + O=[S](=O)NCCl                       3.690
C-Cl  [CH2]NS(=O)(=O)c1cccc(C=O)c1 + chlorine atom, [Cl]  3.489
N-S   O=Cc1cccc([S](=O)=O)c1 + [NH]CCl                    3.230

### C=C(COC)COC=CN

bond  radicals formed                           enthalpy of homolysis (eV)
C-H   [CH]=C(COC)COC=CN + hydrogen atom, [H]    4.855
C-H   C=C(COC)CO[C]=CN + hydrogen atom, [H]     4.817
C-H   C=C(COC)COC=[C]N + hydrogen atom, [H]     4.638
C-N   [CH]=COCC(=C)COC + amino radical, [NH2]   4.405
C-O   C=C(C[O])COC + [CH]=CN                    4.338
C-C   C=[C]COC=CN + [CH2]OC                     4.254
C-C   C=[C]COC + [CH2]OC=CN                     4.240
C-H   [CH2]OCC(=C)COC=CN + hydrogen atom, [H]   4.163
N-H   C=C(COC)COC=C[NH] + hydrogen atom, [H]    3.642
C-H   C=C([CH]OC=CN)COC + hydrogen atom, [H]    3.632
C-H   C=C([CH]OC)COC=CN + hydrogen atom, [H]    3.622
C-O   C=C(C[O])COC=CN + methyl radical, [CH3]   3.612
C-O   [CH2]C(=C)COC=CN + methoxy radical, C[O]  3.148
C-O   [CH2]C(=C)COC + NC=C[O]                   1.579